**Reaction thermochemistry (calculated, isolated molecules, 298.15 K, from a machine-learned potential, ±0.6 kcal/mol)**

reaction: heat of reaction (kcal/mol)
C=CC1CCC1SC + water (O) -> CSC1CCC1CCO: -9.3
C=CCC1CCC1CO + 1,3-butadiene (C=CC=C) -> OCC1CCC1CC1CC=CCC1: -39.0
CC#CC1CCC1C#CC + hydrogen ([H][H]) -> CC#CCC(C#CC)CC: -32.9
CC#CC1CCC1C(=O)O + hydrogen ([H][H]) -> CC#CC(C)C(C)C(=O)O: -34.2